Reaction energies (computed, isolated molecules, 298.15 K, machine-learned potential, ±3 kJ/mol):

reaction: type; reaction enthalpy (kJ/mol); Gibbs energy of reaction (kJ/mol)
- O=C(O)c1cncc(S)c1 + CN ⇌ CNC(=O)c1cncc(S)c1 + O: condensation of the acid with methylamine; -27; -24
- O=C(O)c1cncc(S)c1 + C ⇌ Cc1cncc(S)c1 + O=CO: exchange of groups with methane; 35; 24
- O=C(O)c1cncc(S)c1 + ClCl ⇌ O=C(O)c1cnc(Cl)c(S)c1 + Cl: chlorination of the aromatic ring; -128; -125
- O=C(O)c1cncc(S)c1 ⇌ Sc1cccnc1 + O=C=O: loss of carbon dioxide; -22; -66
- C#Cc1nc(F)cs1 + ClCl ⇌ C#Cc1nc(F)c(Cl)s1 + Cl: chlorination of the aromatic ring; -94; -93
- C#Cc1nc(F)cs1 + O[N+](=O)[O-] ⇌ C#Cc1nc(F)c([N+](=O)[O-])s1 + O: nitration of the aromatic ring with nitric acid; -83; -78
- C#Cc1nc(F)cs1 + [H][H] ⇌ C=Cc1nc(F)cs1: hydrogenation of the C#C bond to C=C; -189; -152